Calculated bonds broken and formed (gas phase, 298.15 K, bond dissociation enthalpies in kJ/mol, from a machine-learned potential, ±2 kJ/mol)

Cc1cccnc1S + chlorine (ClCl) → chloromethane (CCl) + Sc1ncccc1Cl
Broken: C-C in Cc1cccnc1S 440.9, Cl-Cl in chlorine (ClCl) 242.0
Formed: C-Cl in chloromethane (CCl) 349.7, C-Cl in Sc1ncccc1Cl 404.6
ΔH = 682.9 - 754.3 = -71.4 kJ/mol

Cc1cccnc1[N+](=O)[O-] + hydrogen chloride (Cl) → O=[N+]([O-])c1ncccc1Cl + methane (C)
Broken: C-C in Cc1cccnc1[N+](=O)[O-] 440.2, Cl-H in hydrogen chloride (Cl) 431.1
Formed: C-Cl in O=[N+]([O-])c1ncccc1Cl 389.7, C-H in methane (C) 438.0
ΔH = 871.3 - 827.7 = 43.6 kJ/mol